Geometry and vibrations of OCC1=C[C@@H]1C(F)F, C5H6F2O (calculated, gas phase, Å, at the energy minimum):

Vibrational wavenumbers, cm⁻¹: 56, 76, 101, 216, 276, 337, 376, 421, 493, 559, 598, 726, 765, 958, 976, 1040, 1051, 1075, 1091, 1103, 1157, 1189, 1251, 1323, 1359, 1379, 1427, 1448, 1508, 1839, 3016, 3095, 3104, 3120, 3296, 3808
Zero-point energy: 65.2 kcal/mol
Entropy at 298.15 K (vibrations below 60 cm^-1 counted as 60): 378.1 J/(mol K)
Rotational constants (GHz): 3.378, 1.439, 1.067

14
C5H6F2O
O -1.8426 0.5067 1.2047
C -1.8783 -0.1472 -0.0498
C -0.5194 -0.5313 -0.4875
C 0.3993 -1.3347 -0.9144
C 0.8430 0.0815 -0.6639
C 1.6203 0.4178 0.5637
F 2.9391 0.5801 0.2836
F 1.1887 1.6193 1.0707
H -1.1883 1.2102 1.1598
H -2.3289 0.4901 -0.8169
H -2.5045 -1.0271 0.0737
H 0.7091 -2.2936 -1.2825
H 1.0433 0.7555 -1.4937
H 1.5193 -0.3273 1.3524